Conformers (computed, gas phase, atoms numbered as in the SMILES, hydrogens last, ±0.1 kcal/mol)

O/N=C/[C@@H]1CC[C@H]1/C=N\c1ccccc1

| conformer | shape | relative energy (kcal/mol) |
| --- | --- | --- |
| 1 | H16-O1-N2-C3 -179°; N2-C3-C4-C5 -132°; C6-C7-C8-N9 -148°; C8-N9-C10-C11 106° | 0.00 |
| 2 | H16-O1-N2-C3 178°; N2-C3-C4-C5 13°; C6-C7-C8-N9 158°; C8-N9-C10-C11 -117° | 0.93 |
| 3 | H16-O1-N2-C3 -179°; N2-C3-C4-C5 111°; C6-C7-C8-N9 -42°; C8-N9-C10-C11 121° | 1.31 |
| 4 | H16-O1-N2-C3 180°; N2-C3-C4-C5 -130°; C6-C7-C8-N9 -71°; C8-N9-C10-C11 99° | 1.72 |

C=C(CO/C=C\C(N)=O)C1CC1

| conformer | shape | relative energy (kcal/mol) |
| --- | --- | --- |
| 1 | C1-C2-C3-O4 121°; C2-C3-O4-C5 -70°; C3-O4-C5-C6 164°; C5-C6-C7-N8 -3°; C6-C7-N8-H19 175° | 0.00 |
| 2 | C1-C2-C3-O4 1°; C2-C3-O4-C5 82°; C3-O4-C5-C6 -170°; C5-C6-C7-N8 3°; C6-C7-N8-H19 -176° | 0.46 |
| 3 | C1-C2-C3-O4 121°; C2-C3-O4-C5 164°; C3-O4-C5-C6 174°; C5-C6-C7-N8 0°; C6-C7-N8-H19 -175° | 1.03 |
| 4 | C1-C2-C3-O4 -7°; C2-C3-O4-C5 169°; C3-O4-C5-C6 164°; C5-C6-C7-N8 0°; C6-C7-N8-H19 -175° | 1.54 |